Enthalpies of homolysis of Fc1csc(Cl)n1, computed (isolated molecules, 298.15 K, machine-learned potential, ±1.8 kJ/mol)

bond: radicals formed, enthalpy of homolysis (kJ/mol)
- C-Cl: Fc1cs[c]n1 + [Cl] (chlorine atom), 392
- C-H: Fc1[c]sc(Cl)n1 + [H] (hydrogen atom), 505
- C-F: [F] (fluorine atom) + Clc1n[c]cs1, 531